# Isomers (calculated, gas phase, 298.15 K)

## C5H6N2O (±0.008 eV)

isomer: relative enthalpy (eV)
C=CC/C(C#N)=N/O: 0.000
C=CC/C(C#N)=N\O: 0.009

## C16H30N2O (±0.013 eV)

CN(C)[C@H]1CCC[C@@H](CC2CC2)N[C@H]2COCC[C@@H]12: 0.000
CN(C)[C@H]1CCC[C@@H](CC2CC2)N[C@H]2COCC[C@H]12: 0.039
CN(C)[C@H]1CCC[C@@H](CC2CC2)N[C@@H]2COCC[C@H]21: 0.119
CN(C)[C@H]1CCC[C@H](CC2CC2)N[C@@H]2COCC[C@H]21: 0.293

## C14H18ClNO2 (±0.03 eV)

COC(=O)[C@H]1C[C@H](N(C)C)Cc2c(Cl)cccc21: 0.000
CC(=O)c1nc(Cl)c(C[C@H](O)CC2CC2)cc1C: 0.683

## C10H10N6O2S (±0.04 eV)

NNc1nnsc1C(=O)Nc1ccccc1C(N)=O: 0.000
NCc1nsc(CC(=O)c2nccnn2)c1C(N)=O: 0.457
N#Cc1ccnc(NCC(O)(O)Cc2nnns2)c1: 0.571
COC(=O)[C@](C#N)(SC)n1nc(C)c2nncnc21: 1.841
COC#Cc1cn([C@H](OC)Sc2cnnnc2)nn1: 6.023

## C15H23BN2O4 (±0.014 eV)

CO[C@H]1CCC[C@H]1NC(=O)OB(O)c1cc(C)ccc1CN: 0.000
CO[C@H]1CCC[C@@H]1NC(=O)OB(O)c1cc(C)ccc1CN: 0.016

## C12H22B2N4O6 (±0.015 eV)

OB(O)[C@H]1CNCN[C@@](OCCCOc2ccncn2)(B(O)O)C1: 0.000
OB(O)[C@H]1CNCN[C@](OCCCOc2ccncn2)(B(O)O)C1: 0.022

## C6H15FOSSi (±0.009 eV)

C[S@](=O)[C@H](F)C[Si](C)(C)C: 0.000
C[S@](=O)[C@@H](F)C[Si](C)(C)C: 0.043

## C7H12O2S (±0.009 eV)

C=CCOC/C=C/[S@](C)=O: 0.000
C=CCOC/C=C\[S@](C)=O: 0.164